Effects of one substituent (calculated, gas phase, 298.15 K, ±0.02 eV)

Bond dissociation enthalpy:

substituent	molecule	product	bond dissociation enthalpy (eV)
cyclopropyl	CC(=O)NCNc1cccc(C2CC2)c1	CC(=O)NC[N]c1cccc(C2CC2)c1 + [H]	3.850
hydroxy	CC(=O)NCNc1cccc(O)c1	CC(=O)NC[N]c1cccc(O)c1 + [H]	3.878
aminomethyl	CC(=O)NCNc1cccc(CN)c1	CC(=O)NC[N]c1cccc(CN)c1 + [H]	3.883
methyl	CC(=O)NCNc1cccc(C)c1	CC(=O)NC[N]c1cccc(C)c1 + [H]	3.884
ethyl	CCc1cccc(NCNC(C)=O)c1	CCc1cccc([N]CNC(C)=O)c1 + [H]	3.893
ethynyl	C#Cc1cccc(NCNC(C)=O)c1	C#Cc1cccc([N]CNC(C)=O)c1 + [H]	3.931
chloro	CC(=O)NCNc1cccc(Cl)c1	CC(=O)NC[N]c1cccc(Cl)c1 + [H]	3.947
bromo	CC(=O)NCNc1cccc(Br)c1	CC(=O)NC[N]c1cccc(Br)c1 + [H]	3.960
carboxy	CC(=O)NCNc1cccc(C(=O)O)c1	CC(=O)NC[N]c1cccc(C(=O)O)c1 + [H]	3.962
nitro	CC(=O)NCNc1cccc([N+](=O)[O-])c1	CC(=O)NC[N]c1cccc([N+](=O)[O-])c1 + [H]	3.988
formyl	CC(=O)NCNc1cccc(C=O)c1	CC(=O)NC[N]c1cccc(C=O)c1 + [H]	3.995
methylsulfonyl	CC(=O)NCNc1cccc(S(C)(=O)=O)c1	CC(=O)NC[N]c1cccc(S(C)(=O)=O)c1 + [H]	4.046

Deprotonation enthalpy:

substituent	molecule	product	deprotonation enthalpy (eV)
methylsulfonyl	CS(=O)(=O)CNC(=O)NCC(N)=O	CS(=O)(=O)CNC(=O)[N-]CC(N)=O	14.489
carboxy	NC(=O)CNC(=O)NCC(=O)O	NC(=O)C[N-]C(=O)NCC(=O)O	14.618
cyano	N#CCNC(=O)NCC(N)=O	N#CCNC(=O)[N-]CC(N)=O	14.663
mercapto	NC(=O)CNC(=O)NCS	NC(=O)C[N-]C(=O)NCS	14.747
trifluoromethyl	NC(=O)CNC(=O)NCC(F)(F)F	NC(=O)C[N-]C(=O)NCC(F)(F)F	14.801
fluoro	NC(=O)CNC(=O)NCF	NC(=O)C[N-]C(=O)NCF	14.807
acetamido	CC(=O)NCNC(=O)NCC(N)=O	CC(=O)NCNC(=O)[N-]CC(N)=O	14.838
acetoxy	CC(=O)OCNC(=O)NCC(N)=O	CC(=O)OCNC(=O)[N-]CC(N)=O	14.866
benzyl	NC(=O)CNC(=O)NCCc1ccccc1	NC(=O)C[N-]C(=O)NCCc1ccccc1	15.018
amino	NCNC(=O)NCC(N)=O	NCNC(=O)[N-]CC(N)=O	15.026
isopropyl	CC(C)CNC(=O)NCC(N)=O	CC(C)CNC(=O)[N-]CC(N)=O	15.097
cyclopropyl	NC(=O)CNC(=O)NCC1CC1	NC(=O)C[N-]C(=O)NCC1CC1	15.098

substituent	molecule	product	deprotonation enthalpy (eV)
methylthio	CSC(O)CC(=O)CN(C)C	CSC([O-])CC(=O)CN(C)C	15.266
4-chlorophenyl	CN(C)CC(=O)CC(O)c1ccc(Cl)cc1	CN(C)CC(=O)CC([O-])c1ccc(Cl)cc1	15.361
hydroxy	CN(C)CC(=O)CC(O)O	CN(C)CC(=O)CC([O-])O	15.383
aminomethyl	CN(C)CC(=O)CC(O)CN	CN(C)CC(=O)CC([O-])CN	15.648
methyl	CC(O)CC(=O)CN(C)C	CC([O-])CC(=O)CN(C)C	15.802
H	CN(C)CC(=O)CCO	CN(C)CC(=O)CC[O-]	15.904